Distorted molecules, calculated positions (Å) and forces (eV/Å, ±0.009). Atoms in the order of the SMILES, hydrogens last

ClCCSCc1ccc(Cl)cc1:

Energy above the relaxed shape: 1.54 eV

{"atoms": ["Cl", "C", "C", "S", "C", "C", "C", "C", "C", "Cl", "C", "C", "H", "H", "H", "H", "H", "H", "H", "H", "H", "H"],
 "positions": [[-2.97, 2.01, -0.33], [-1.8, 1.33, 0.66], [-2.15, 0.02, 1.29], [-0.88, -0.67, 2.51], [0.1, -1.65, 1.27], [0.7, -0.89, 0.16], [1.74, -0.02, 0.42], [2.26, 0.82, -0.7], [1.74, 0.63, -1.86], [2.51, 1.5, -3.24], [0.7, -0.25, -2.17], [0.22, -0.97, -1.15], [-0.83, 1.26, 0.1], [-1.58, 2.14, 1.45], [-2.98, 0.22, 1.95], [-2.27, -0.63, 0.46], [0.85, -2.16, 1.94], [-0.53, -2.41, 0.88], [2.15, 0.09, 1.34], [3.16, 1.48, -0.4], [0.41, -0.27, -3.13], [-0.59, -1.65, -1.41]],
 "forces": [[-1.92, 0.48, -1.56], [4.31, 1.87, 2.34], [1.09, 0.78, 1.44], [-0.35, 0.28, -1.98], [0.37, -0.55, 1.98], [1.14, 1.06, 0.31], [-0.61, 1.22, -4.66], [2.76, -0.36, 7.66], [-0.36, 0.75, -5.46], [-0.59, -0.39, 0.59], [2.13, 1.43, 2.22], [-1.81, -1.63, 0.18], [-1.04, -0.11, 0.32], [-0.32, -1.39, -0.85], [-0.89, -0.58, -0.2], [-0.75, -1.41, -0.27], [-0.45, 0.53, -0.81], [-0.73, -0.73, -0.2], [1.01, 0.26, 2.51], [-1.79, -1.0, -1.1], [-1.3, -0.46, -2.94], [0.07, -0.05, 0.45]]}

Bond to hydrogen, length, relaxed length, force on H away from its neighbour:
C2–H13 1.12 1.08 -1.05
C2–H14 1.15 1.09 -1.62
C3–H15 1.08 1.09 0.45
C3–H16 1.06 1.09 1.16
C5–H17 1.13 1.08 -1.02
C5–H18 1.06 1.08 1.03
C7–H19 1.01 1.08 2.72
C8–H20 1.16 1.08 -2.25
C11–H21 1.00 1.08 3.20
C12–H22 1.09 1.08 -0.13

COc1ccnc([S@](C)=O)n1:

Energy above the relaxed shape: 8.19 eV

{"atoms": ["C", "O", "C", "C", "C", "N", "C", "S", "C", "O", "N", "H", "H", "H", "H", "H", "H", "H", "H"],
 "positions": [[-0.32, -2.89, 0.72], [-0.7, -2.66, -0.47], [-0.85, -1.21, -0.48], [-1.49, -0.42, -1.65], [-1.13, 0.8, -1.75], [-0.73, 1.65, -0.94], [-0.15, 0.88, 0.38], [0.6, 2.01, 1.56], [1.68, 2.73, 0.52], [0.95, 1.06, 2.7], [-0.28, -0.55, 0.4], [0.66, -2.7, 0.74], [-0.86, -2.56, 1.49], [-0.29, -4.09, 0.61], [-1.73, -1.27, -2.31], [-1.9, 1.34, -2.57], [1.39, 3.05, -0.33], [2.36, 3.37, 1.3], [2.4, 1.87, 0.09]],
 "forces": [[2.53, -9.27, 2.36], [-4.5, 6.77, -6.51], [-2.33, 0.42, -6.59], [1.69, -11.61, 3.31], [-6.03, 3.84, -6.73], [5.1, 1.31, 8.74], [-2.65, -1.41, -5.73], [-5.21, -3.12, 3.12], [9.4, -3.89, 5.95], [1.27, 1.62, -1.62], [3.09, 6.0, 4.82], [3.86, 1.16, 1.51], [-1.95, 1.1, 2.73], [-0.32, 2.01, 1.49], [-0.78, 1.77, -0.71], [2.59, -0.94, 0.97], [-3.2, 3.55, -5.82], [-1.63, -0.94, -2.52], [-0.93, 1.65, 1.23]]}

Bond to hydrogen, length, relaxed length, force on H away from its neighbour:
C1–H12 1.00 1.08 4.04
C1–H13 1.00 1.09 3.53
C1–H14 1.21 1.08 -2.14
C4–H15 1.10 1.08 -0.77
C5–H16 1.25 1.08 -2.64
C9–H17 0.95 1.09 7.35
C9–H18 1.22 1.08 -3.02
C9–H19 1.20 1.09 -2.18

C#CC[SiH2]CC(=O)OC:

Energy above the relaxed shape: 0.81 eV

{"atoms": ["C", "C", "C", "Si", "C", "C", "O", "O", "C", "H", "H", "H", "H", "H", "H", "H", "H", "H", "H"],
 "positions": [[-3.02, 0.44, 2.21], [-2.35, 1.06, 1.46], [-1.47, 1.72, 0.49], [-1.2, 0.57, -0.98], [-0.37, -0.99, -0.35], [1.05, -0.67, -0.08], [1.44, 0.02, 0.78], [1.95, -1.35, -0.85], [3.3, -1.03, -0.76], [-3.78, -0.04, 2.9], [-1.94, 2.6, 0.24], [-0.57, 1.89, 1.01], [-2.5, 0.16, -1.6], [-0.44, 1.21, -1.99], [-0.83, -1.29, 0.54], [-0.42, -1.73, -1.09], [3.91, -1.54, -1.47], [3.48, 0.09, -0.73], [3.6, -1.24, 0.3]],
 "forces": [[-3.27, -2.15, 2.95], [1.41, 0.88, -1.67], [-0.52, -2.39, 0.46], [-1.29, -0.4, 0.74], [1.21, 1.69, -1.13], [0.53, -2.78, -1.64], [0.9, 2.79, 2.72], [-1.86, -0.46, -1.61], [0.78, 2.57, 3.23], [1.67, 0.9, -1.32], [-0.66, 2.12, -0.82], [1.3, 0.47, 0.21], [0.26, 0.18, 0.25], [0.78, 0.46, -0.75], [-0.8, -0.52, 1.47], [-0.26, -1.31, -1.04], [-0.11, -0.33, -0.49], [-0.36, -1.28, -0.83], [0.27, -0.48, -0.74]]}

Bond to hydrogen, length, relaxed length, force on H away from its neighbour:
C1–H10 1.13 1.06 -2.31
C3–H11 1.03 1.09 2.31
C3–H12 1.05 1.09 1.29
Si4–H13 1.50 1.48 -0.38
Si4–H14 1.42 1.48 1.16
C5–H15 1.05 1.09 1.75
C5–H16 1.05 1.09 1.67
C9–H17 1.07 1.07 0.42
C9–H18 1.13 1.09 -1.34
C9–H19 1.12 1.10 -0.54

C=C(C)[C@H](C=O)/C=C/[N+](=O)[O-]:

Energy above the relaxed shape: 5.26 eV

{"atoms": ["C", "C", "C", "C", "C", "O", "C", "C", "N", "O", "O", "H", "H", "H", "H", "H", "H", "H", "H", "H"],
 "positions": [[1.08, -2.25, -0.76], [0.37, -1.16, -0.69], [-0.15, -0.43, -1.98], [-0.22, -0.59, 0.5], [-1.88, -0.92, 0.36], [-2.82, -0.39, 0.29], [-0.17, 0.99, 0.47], [0.49, 1.4, 1.51], [0.66, 2.96, 1.38], [1.55, 3.52, 2.37], [0.03, 3.77, 0.72], [1.3, -2.69, 0.35], [1.51, -2.74, -1.47], [0.35, -0.91, -2.98], [0.43, 0.44, -2.1], [-1.05, -0.6, -2.19], [0.09, -1.01, 1.43], [-1.96, -1.97, 0.57], [-0.76, 1.51, -0.17], [1.28, 1.09, 2.17]],
 "forces": [[-0.59, -0.01, 8.22], [-1.65, 1.4, -3.3], [10.0, -2.75, -0.57], [-3.48, 2.93, -1.36], [11.96, -7.87, 2.56], [-10.55, 8.62, -1.62], [1.27, -5.81, 2.54], [1.04, 5.49, -1.43], [2.76, 3.78, 5.26], [-3.02, -3.07, -3.71], [0.27, -2.4, -0.08], [-0.22, 0.76, -2.7], [1.98, -2.31, -4.37], [-0.76, 0.16, 2.29], [-0.7, 2.17, 0.22], [-7.61, 0.04, -1.07], [0.2, -0.24, 0.58], [0.53, -1.9, -0.13], [-1.24, 1.66, -1.63], [-0.18, -0.65, 0.32]]}

Bond to hydrogen, length, relaxed length, force on H away from its neighbour:
C1–H12 1.21 1.07 -2.78
C1–H13 0.96 1.08 5.28
C3–H14 1.22 1.09 -2.26
C3–H15 1.05 1.09 1.38
C3–H16 0.94 1.09 7.52
C4–H17 1.07 1.09 0.66
C5–H18 1.07 1.11 1.79
C7–H19 1.01 1.08 2.60
C8–H20 1.08 1.07 0.25